# Calculated bond dissociation enthalpy by substituent (gas phase, 298.15 K, from a machine-learned potential, ±2 kJ/mol)

{"substituent": "phenyl", "molecule": "N#CCc1cccc(Cc2ccccc2)c1", "product": "N#CCc1cccc([CH]c2ccccc2)c1 + [H]", "bond_dissociation_enthalpy_kj_per_mol": 348}
{"substituent": "mercapto", "molecule": "N#CCc1cccc(CS)c1", "product": "N#CCc1cccc([CH]S)c1 + [H]", "bond_dissociation_enthalpy_kj_per_mol": 354}
{"substituent": "dimethylphosphino", "molecule": "CP(C)Cc1cccc(CC#N)c1", "product": "CP(C)[CH]c1cccc(CC#N)c1 + [H]", "bond_dissociation_enthalpy_kj_per_mol": 367}
{"substituent": "carboxymethyl", "molecule": "N#CCc1cccc(CCC(=O)O)c1", "product": "N#CCc1cccc([CH]CC(=O)O)c1 + [H]", "bond_dissociation_enthalpy_kj_per_mol": 371}
{"substituent": "hydroxymethyl", "molecule": "N#CCc1cccc(CCO)c1", "product": "N#CCc1cccc([CH]CO)c1 + [H]", "bond_dissociation_enthalpy_kj_per_mol": 373}
{"substituent": "H", "molecule": "Cc1cccc(CC#N)c1", "product": "[CH2]c1cccc(CC#N)c1 + [H]", "bond_dissociation_enthalpy_kj_per_mol": 376}